Isomers (computed, isolated molecules, 298.15 K)

C17H16N2O3S (±1 kcal/mol)

isomer,enthalpy above the lowest of these (kcal/mol)
O=C(Nc1c(CS)c(OCO)cc2ccccc12)c1cc[nH]c1,0.0
CC(C)c1cccc(OC(=O)c2nnc(Cc3ccoc3)s2)c1,33.6

C5H5FO (±0.3 kcal/mol)

isomer,enthalpy above the lowest of these (kcal/mol)
CC#CCC(=O)F,0.0
C#CCCC(=O)F,0.6
O=CC=C=CCF,18.4
FC#CC[C@@H]1CO1,60.5

C13H13F3O2 (±0.3 kcal/mol)

isomer,enthalpy above the lowest of these (kcal/mol)
CC(=O)O[C@@H]1CC[C@H]1c1ccc(C(F)(F)F)cc1,0.0
CC(=O)O[C@@H]1CC[C@@H]1c1ccc(C(F)(F)F)cc1,0.2

C11H17NO (±0.2 kcal/mol)

isomer,enthalpy above the lowest of these (kcal/mol)
CC(C)(C)[C@@H]1CC[C@@H](CC#N)C1=O,0.0
CC(C)(C)[C@@H]1CC[C@H](CC#N)C1=O,1.1